Calculated electron affinities of radicals (gas phase, 298.15 K, ±0.5 kcal/mol):

radical: anion; electron affinity (kcal/mol)
C=CCC=N[CH]C(N)=O: C=CCC=N[CH-]C(N)=O; 39.6
[O]N=CC1CCCC1S: [O-]N=CC1CCCC1S; 40.5
NC(=O)[CH]OC(=O)CF: NC(=O)[CH-]OC(=O)CF; 45.3
NC(=O)COC(=O)[CH]F: NC(=O)COC(=O)[CH-]F; 52.6
C#CC1CCCC1[S]: C#CC1CCCC1[S-]; 53.4
ON=CC1CCCC1[S]: ON=CC1CCCC1[S-]; 55.3
C=CCC=NCC([NH])=O: C=CCC=NCC([NH-])=O; 69.8
[C]#CC1CCCC1S: [C-]#CC1CCCC1S; 75.1
[NH]C(=O)COC(=O)CF: [NH-]C(=O)COC(=O)CF; 78.4